Bonds broken and formed, calculated (isolated molecules, 298.15 K, bond dissociation enthalpies in kcal/mol, machine-learned potential, ±0.5 kcal/mol):

CC(=O)OCC(C)CS + [H][H] -> CC(=O)OCC(C)C + S: ΔH -13.4 kcal/mol
  broken: C-S in CC(=O)OCC(C)CS 75.3, H-H in [H][H] 104.1
  formed: C-H in CC(=O)OCC(C)C 101.9, S-H in S 90.9

Sc1ncccn1 + Cl -> Sc1ncc(Cl)cn1 + [H][H]: ΔH 17.1 kcal/mol
  broken: C-H in Sc1ncccn1 115.2, Cl-H in Cl 103.0
  formed: C-Cl in Sc1ncc(Cl)cn1 97.0, H-H in [H][H] 104.1

CSN1CCC(Br)C1 + [H][H] -> SN1CCC(Br)C1 + C: ΔH -11.8 kcal/mol
  broken: S-C in CSN1CCC(Br)C1 57.1, H-H in [H][H] 104.1
  formed: S-H in SN1CCC(Br)C1 68.3, C-H in C 104.7